Relaxed molecules, calculated positions (Å). Atoms in no particular order

30
C11H18O
H 1.170 -2.299 -0.133
H -0.260 1.909 1.582
H 2.933 -1.556 -3.432
C 1.115 -1.242 -2.367
H 1.712 -2.824 -3.681
C 0.543 0.682 -0.799
H 1.513 0.125 1.664
H -2.676 2.753 2.493
O -0.012 -1.201 -2.811
H -2.670 1.214 -0.159
C -2.877 1.844 1.927
C 2.162 -2.159 -2.950
H -2.337 -0.269 2.104
C -2.176 1.878 0.551
C -1.912 0.709 2.335
H -0.946 -0.616 0.033
H 0.487 -1.286 1.934
H -0.107 0.934 -1.634
H -3.945 1.640 1.951
C -0.967 1.165 1.199
H -1.528 0.698 3.353
H -2.011 2.845 0.080
C 1.551 -0.413 -1.176
H 1.077 1.584 -0.490
H 2.648 -2.736 -2.164
H 2.533 0.006 -1.406
C 0.872 -0.611 1.169
C -0.224 0.124 0.401
C 1.652 -1.341 0.076
H 2.684 -1.552 0.350

Bonds of each atom but hydrogen, with their lengths:
C4: O9 1.212, C12 1.509, C23 1.515
C6: H18 1.088, C23 1.535, H24 1.093, C28 1.530
O9: C4 1.212
C11: H8 1.090, C14 1.545, C15 1.545, H19 1.088
C12: H3 1.091, C4 1.509, H5 1.086, H25 1.089
C14: H10 1.090, C11 1.545, C20 1.546, H22 1.088
C15: C11 1.545, H13 1.091, C20 1.546, H21 1.088
C20: H2 1.095, C14 1.546, C15 1.546, C28 1.507
C23: C4 1.515, C6 1.535, H26 1.092, C29 1.562
C27: H7 1.094, H17 1.090, C28 1.527, C29 1.528
C28: C6 1.530, H16 1.097, C20 1.507, C27 1.527
C29: H1 1.093, C23 1.562, C27 1.528, H30 1.088

Double bond: C4=O9

SMILES: CC(=O)[C@@H]1CC[C@@H](C2CCC2)C1

Atoms in the order of the SMILES: C12, C4, O9, C23, C29, C27, C28, C20, C15, C11, C14, C6

---

23
C7H11NO4
H 2.250 -0.307 1.855
H 0.172 -0.511 -0.848
H -3.556 2.142 1.095
O 1.870 1.236 1.390
C 1.358 -1.405 0.648
C 0.552 2.163 -0.357
H 0.676 3.061 0.242
C 1.134 0.998 0.426
N 0.358 -2.969 -0.955
O 2.159 -1.282 1.694
H 1.100 2.258 -1.293
C 1.118 -2.837 0.276
H 0.041 -3.921 -1.066
H 0.549 -3.287 1.093
C -0.899 1.942 -0.695
H 0.936 -2.753 -1.755
H -3.229 0.889 -0.135
H -3.446 2.575 -0.635
C 0.827 -0.339 -0.011
C -3.071 1.925 0.152
H 2.096 -3.328 0.272
O -1.677 2.169 0.372
O -1.317 1.583 -1.766

Bonds of each atom but hydrogen, with their lengths:
O4: C8 1.236
C5: O10 1.323, C12 1.499, C19 1.361
C6: H7 1.087, C8 1.520, H11 1.089, C15 1.506
C8: O4 1.236, C6 1.520, C19 1.440
N9: C12 1.453, H13 1.010, H16 1.010
O10: H1 0.992, C5 1.323
C12: C5 1.499, N9 1.453, H14 1.093, H21 1.094
C15: C6 1.506, O22 1.340, O23 1.204
C19: H2 1.077, C5 1.361, C8 1.440
C20: H3 1.082, H17 1.087, H18 1.087, O22 1.432
O22: C15 1.340, C20 1.432
O23: C15 1.204

Double bonds: O4=C8, C5=C19, C15=O23

SMILES: COC(=O)CC(=O)/C=C(\O)CN

Atoms in the order of the SMILES: C20, O22, C15, O23, C6, C8, O4, C19, C5, O10, C12, N9

---

26
C10H12N2O2
O 0.291 1.080 -3.615
H -0.155 0.517 2.479
H 1.671 -0.745 -2.562
H -1.140 1.688 0.677
C -0.521 1.146 -0.026
H -1.474 -1.179 3.936
H -2.059 -2.470 3.145
H -1.191 2.318 -1.688
C 0.282 0.108 0.427
N -1.659 -1.552 3.013
H -0.281 3.075 -3.634
N 1.481 -0.865 2.420
H -0.369 2.173 -5.162
C 0.239 0.816 -2.283
H -0.610 -2.258 1.364
H 2.362 -0.431 2.641
C -0.541 2.119 -4.092
H -1.592 1.900 -3.902
C 0.892 -1.988 2.940
C 1.058 -0.227 -1.839
C -0.553 1.507 -1.374
C -0.446 -1.642 2.247
C 0.247 -0.294 1.867
H 1.715 -1.378 -0.165
O 1.281 -2.849 3.685
C 1.075 -0.574 -0.501

Bonds of each atom but hydrogen, with their lengths:
O1: C14 1.359, C17 1.414
C5: H4 1.082, C9 1.388, C21 1.396
C9: C5 1.388, C23 1.495, C26 1.398
N10: H6 1.013, H7 1.010, C22 1.437
N12: H16 1.007, C19 1.371, C23 1.468
C14: O1 1.359, C20 1.398, C21 1.390
C17: O1 1.414, H11 1.091, H13 1.085, H18 1.090
C19: N12 1.371, C22 1.546, O25 1.203
C20: H3 1.080, C14 1.398, C26 1.382
C21: C5 1.396, H8 1.079, C14 1.390
C22: N10 1.437, H15 1.089, C19 1.546, C23 1.563
C23: H2 1.093, C9 1.495, N12 1.468, C22 1.563
O25: C19 1.203
C26: C9 1.398, C20 1.382, H24 1.081

Double bond: C19=O25
Aromatic bonds: C5:C9, C5:C21, C9:C26, C14:C20, C14:C21, C20:C26

SMILES: COc1ccc([C@@H]2NC(=O)[C@H]2N)cc1

Atoms in the order of the SMILES: C17, O1, C14, C20, C26, C9, C23, N12, C19, O25, C22, N10, C5, C21

---

11
C6H3ClS
C 1.145 1.591 -0.121
H -0.034 -0.238 -1.938
C -0.208 -0.379 -0.883
S -0.141 -0.033 1.662
H 2.466 3.414 -0.404
C 0.321 0.457 0.070
C -0.992 -1.424 -0.332
Cl -1.869 -2.410 2.084
C 1.848 2.561 -0.267
C -1.038 -1.352 1.030
H -1.497 -2.186 -0.902

Bonds of each atom but hydrogen, with their lengths:
C1: C6 1.415, C9 1.207
C3: H2 1.079, C6 1.374, C7 1.418
S4: C6 1.729, C10 1.716
C6: C1 1.415, C3 1.374, S4 1.729
C7: C3 1.418, C10 1.365, H11 1.077
Cl8: C10 1.709
C9: C1 1.207, H5 1.062
C10: S4 1.716, C7 1.365, Cl8 1.709

Triple bond: C1#C9
Aromatic bonds: C3:C6, C3:C7, S4:C6, S4:C10, C7:C10

SMILES: C#Cc1ccc(Cl)s1

Atoms in the order of the SMILES: C9, C1, C6, C3, C7, C10, Cl8, S4

---

24
C9H12O2S
C 2.230 1.545 0.295
O -0.617 -1.222 -2.022
C -1.634 -0.914 1.464
H -1.142 -0.905 3.625
C 0.678 2.247 -1.329
H 0.096 3.136 -1.566
H 0.839 -2.531 3.056
H 1.432 2.110 -2.115
C -1.138 -1.503 0.335
O 1.313 2.544 -0.096
H 1.733 0.593 0.500
H -1.001 1.063 -0.528
H -2.368 -0.563 -1.121
H 2.714 1.901 1.200
C 0.056 -0.043 -1.991
H -2.158 -2.303 -1.370
C 0.124 -2.115 2.366
C -0.197 1.038 -1.250
C -0.912 -1.269 2.636
H -2.482 -0.245 1.451
S 0.222 -2.490 0.698
H 0.881 -0.067 -2.690
H 2.987 1.384 -0.479
C -1.654 -1.389 -1.065

Bonds of each atom but hydrogen, with their lengths:
C1: O10 1.411, H11 1.093, H14 1.086, H23 1.095
O2: C15 1.358, C24 1.421
C3: C9 1.367, C19 1.422, H20 1.080
C5: H6 1.089, H8 1.098, O10 1.418, C18 1.495
C9: C3 1.367, S21 1.719, C24 1.496
O10: C1 1.411, C5 1.418
C15: O2 1.358, C18 1.335, H22 1.082
C17: H7 1.077, C19 1.365, S21 1.712
C18: C5 1.495, H12 1.081, C15 1.335
C19: C3 1.422, H4 1.079, C17 1.365
S21: C9 1.719, C17 1.712
C24: O2 1.421, C9 1.496, H13 1.093, H16 1.087

Double bond: C15=C18
Aromatic bonds: C3:C9, C3:C19, C9:S21, C17:C19, C17:S21

SMILES: COC/C=C/OCc1cccs1

Atoms in the order of the SMILES: C1, O10, C5, C18, C15, O2, C24, C9, C3, C19, C17, S21

---

33
C13H15NO3S
S -1.147 -3.501 -0.161
H 0.735 1.831 -1.848
N -4.332 4.452 1.168
H -1.168 -0.206 0.860
C 1.725 1.386 -1.779
C 0.033 -4.605 0.612
O -1.349 -2.371 0.778
H 2.704 -0.247 -0.770
C -2.254 1.635 0.966
C -1.098 0.874 0.868
H 1.329 -0.234 1.259
C 1.004 -1.986 -0.962
C 1.738 0.255 -0.778
O 1.962 -2.391 -0.351
O 0.759 -0.708 -1.249
H 0.276 -5.408 -0.082
C 0.151 1.492 0.787
C -3.367 3.816 1.087
H 0.352 -3.740 -2.008
H -0.474 -5.009 1.486
H 0.922 -4.049 0.896
H 2.430 2.158 -1.471
H 1.184 3.375 0.767
C 1.404 0.670 0.655
C 0.220 2.885 0.817
H -0.739 -2.332 -2.173
H 2.018 1.023 -2.762
H -3.220 1.154 1.031
C -0.082 -2.880 -1.503
C -2.173 3.028 0.985
C -0.929 3.656 0.914
H 2.257 1.241 1.027
H -0.870 4.735 0.939

Bonds of each atom but hydrogen, with their lengths:
S1: C6 1.791, O7 1.483, C29 1.822
N3: C18 1.159
C5: H2 1.088, C13 1.510, H22 1.090, H27 1.088
C6: S1 1.791, H16 1.089, H20 1.088, H21 1.086
O7: S1 1.483
C9: C10 1.387, H28 1.081, C30 1.395
C10: H4 1.082, C9 1.387, C17 1.396
C12: O14 1.206, O15 1.333, C29 1.507
C13: C5 1.510, H8 1.089, O15 1.452, C24 1.529
O14: C12 1.206
O15: C12 1.333, C13 1.452
C17: C10 1.396, C24 1.504, C25 1.395
C18: N3 1.159, C30 1.434
C24: H11 1.090, C13 1.529, C17 1.504, H32 1.092
C25: C17 1.395, H23 1.083, C31 1.387
C29: S1 1.822, C12 1.507, H19 1.088, H26 1.087
C30: C9 1.395, C18 1.434, C31 1.395
C31: C25 1.387, C30 1.395, H33 1.081

Double bonds: S1=O7, C12=O14
Triple bond: N3#C18
Aromatic bonds: C9:C10, C9:C30, C10:C17, C17:C25, C25:C31, C30:C31

SMILES: C[C@@H](Cc1ccc(C#N)cc1)OC(=O)C[S@@](C)=O

Atoms in the order of the SMILES: C5, C13, C24, C17, C25, C31, C30, C18, N3, C9, C10, O15, C12, O14, C29, S1, C6, O7

---

25
C7H13O4P
H 0.122 0.985 3.499
H -0.564 0.885 -2.523
H 1.219 -1.615 -2.205
O -1.332 -1.917 3.192
C 1.608 0.519 -2.681
H 0.437 -1.042 -3.747
H 1.035 -0.232 -0.147
P -0.274 -0.885 2.612
H -1.028 -1.480 -0.070
H -0.986 -2.811 3.130
O 0.937 -1.512 2.086
H 1.690 1.130 -3.566
C -1.095 -0.395 -0.018
H 2.467 0.545 -2.026
C 0.258 0.371 -2.038
C 0.164 0.296 -0.544
C 0.859 -0.781 -2.789
O -0.517 1.404 1.429
H 1.019 2.140 0.286
C 0.060 1.651 0.138
H -2.212 0.260 1.755
H -0.600 2.319 -0.426
O -0.115 0.110 3.830
H -1.967 -0.070 -0.590
C -1.185 0.126 1.412

Bonds of each atom but hydrogen, with their lengths:
O4: P8 1.588, H10 0.961
C5: H12 1.079, H14 1.081, C15 1.503, C17 1.504
P8: O4 1.588, O11 1.462, O23 1.581, C25 1.814
O11: P8 1.462
C13: H9 1.088, C16 1.529, H24 1.092, C25 1.525
C15: H2 1.084, C5 1.503, C16 1.499, C17 1.501
C16: H7 1.093, C13 1.529, C15 1.499, C20 1.521
C17: H3 1.080, C5 1.504, H6 1.079, C15 1.501
O18: C20 1.435, C25 1.442
C20: C16 1.521, O18 1.435, H19 1.087, H22 1.095
O23: H1 0.965, P8 1.581
C25: P8 1.814, C13 1.525, O18 1.442, H21 1.091

Double bond: P8=O11

SMILES: O=P(O)(O)[C@@H]1C[C@@H](C2CC2)CO1

Atoms in the order of the SMILES: O11, P8, O4, O23, C25, C13, C16, C15, C17, C5, C20, O18